Proton affinities (computed, isolated molecules, 298.15 K, from a machine-learned potential, ±2 kJ/mol)

COC(=O)CNC(=O)C(N)CN

ion formed,atom,proton affinity (kJ/mol)
COC(=O)CNC(=O)C(N)C[NH3+],N,981
COC(=O)CNC(=O)C([NH3+])CN,N,965
COC(=O)CNC(=[OH+])C(N)CN,O,955

OCCc1c[nH]c(Cl)n1

ion formed,atom,proton affinity (kJ/mol)
OCCc1c[nH]c(Cl)[nH+]1,N,957

Cc1ccc(COC(=N)COC(F)(F)F)cc1

ion formed,atom,proton affinity (kJ/mol)
Cc1ccc(COC(=[NH2+])COC(F)(F)F)cc1,N,939
Cc1ccc(C[OH+]C(=N)COC(F)(F)F)cc1,O,786